Tautomeric equilibria, computed (isolated molecules, 298.15 K, machine-learned potential, ±1.9 kJ/mol)

tautomer A,tautomer B,ΔH (A to B) (kJ/mol),ΔG (A to B) (kJ/mol)
N=c1nccc(C(F)(F)F)[nH]1,Nc1nccc(C(F)(F)F)n1,-82.6,-81.9
N=c1nc(C(F)(F)F)cc[nH]1,Nc1nccc(C(F)(F)F)n1,-75.9,-75.5
N=c1nc(Cc2ccccc2)cc[nH]1,Nc1nccc(Cc2ccccc2)n1,-67.6,-67.2
N=c1nccc(Cc2ccccc2)[nH]1,Nc1nccc(Cc2ccccc2)n1,-69.6,-69.2
NC1=NC=CC(=Cc2ccccc2)N1,Nc1nccc(Cc2ccccc2)n1,-67.6,-67.8
N=C1NC=CC(=Cc2ccccc2)N1,Nc1nccc(Cc2ccccc2)n1,-81.2,-79.9
N=c1nc(Cl)cc[nH]1,Nc1nccc(Cl)n1,-68.7,-68.4
N=c1nccc(Cl)[nH]1,Nc1nccc(Cl)n1,-84.7,-84.0
N=c1nc([N+](=O)[O-])cc[nH]1,Nc1nccc([N+](=O)[O-])n1,-74.3,-74.3
N=c1nccc([N+](=O)[O-])[nH]1,Nc1nccc([N+](=O)[O-])n1,-80.5,-80.6
O=C(O)c1cc[nH]c(=O)n1,O=C(O)c1ccnc(O)n1,-9.0,-8.1
O=C(O)c1ccnc(=O)[nH]1,O=C(O)c1ccnc(O)n1,-17.8,-15.5
O=C(O)c1ccnc(=S)[nH]1,O=C(O)c1ccnc(S)n1,-36.0,-35.3
O=C(O)c1cc[nH]c(=S)n1,O=C(O)c1ccnc(S)n1,-25.4,-26.1
O=C(O)c1nc(=O)cc[nH]1,O=C(O)c1nccc(O)n1,-8.8,-8.1
O=C(O)c1nccc(=O)[nH]1,O=C(O)c1nccc(O)n1,17.1,17.1
O=Cc1ccnc(=O)[nH]1,O=Cc1ccnc(O)n1,-11.1,-10.3
O=Cc1cc[nH]c(=O)n1,O=Cc1ccnc(O)n1,-11.3,-10.2
O=Cc1cc[nH]c(=S)n1,O=Cc1ccnc(S)n1,-28.5,-28.8
O=Cc1ccnc(=S)[nH]1,O=Cc1ccnc(S)n1,-31.0,-31.5
O=Cc1nc(=O)cc[nH]1,O=Cc1nccc(O)n1,-16.7,-16.1
O=Cc1nccc(=O)[nH]1,O=Cc1nccc(O)n1,16.3,15.7
O=[N+]([O-])C1=CC=NC(=Cc2ccccc2)N1,O=[N+]([O-])c1ccnc(Cc2ccccc2)n1,-78.0,-77.4
O=[N+]([O-])C1=NC(=Cc2ccccc2)NC=C1,O=[N+]([O-])c1ccnc(Cc2ccccc2)n1,-73.0,-72.1
O=[N+]([O-])c1cc[nH]c(=S)n1,O=[N+]([O-])c1ccnc(S)n1,-32.9,-32.9
O=[N+]([O-])c1ccnc(=S)[nH]1,O=[N+]([O-])c1ccnc(S)n1,-39.8,-40.1